Calculated reaction enthalpies from bond strengths (gas phase, 298.15 K, bond dissociation enthalpies in kcal/mol, from a machine-learned potential, ±0.5 kcal/mol)

C#CCOC(C)=O + OO → C#CCO + CC(=O)OO; broken C-O in C#CCOC(C)=O 74.2, O-O in OO 50.1; formed C-O in C#CCO 80.6, O-O in CC(=O)OO 45.8; ΔH 124.3 - 126.4 = -2.1 kcal/mol

CSCCCS + N → NCCCS + CS; broken C-S in CSCCCS 73.3, N-H in N 107.2; formed C-N in NCCCS 86.0, S-H in CS 86.1; ΔH 180.5 - 172.1 = 8.4 kcal/mol

N#Cc1cscc1C=O + C → CC=O + N#Cc1ccsc1; broken C-C in N#Cc1cscc1C=O 101.3, C-H in C 104.7; formed C-C in CC=O 84.4, C-H in N#Cc1ccsc1 117.3; ΔH 206.0 - 201.7 = 4.3 kcal/mol